Calculated bonds broken and formed (gas phase, 298.15 K, bond dissociation enthalpies in kcal/mol, ±0.5 kcal/mol)

CCCCc1cccc(Cl)c1 + hydrogen sulfide, S -> SCCCc1cccc(Cl)c1 + methane, C
Broken: C-C in CCCCc1cccc(Cl)c1 89.6, S-H in hydrogen sulfide, S 90.9
Formed: C-S in SCCCc1cccc(Cl)c1 75.1, C-H in methane, C 104.7
ΔH = 180.5 - 179.8 = 0.7 kcal/mol